Calculated conformers (gas phase, atoms numbered as in the SMILES, hydrogens last, from a machine-learned potential, ±0.1 kcal/mol)

CC(C)(C)[C@H](CO)CC(F)(F)F:

| conformer | shape | energy above the lowest (kcal/mol) |
| --- | --- | --- |
| 1 | C1-C2-C5-C6 179°; C2-C5-C6-O7 -78°; C5-C6-O7-H25 -90°; C2-C5-C8-C9 -174°; C5-C8-C9-F10 48° | 0.00 |
| 2 | C1-C2-C5-C6 -49°; C2-C5-C6-O7 83°; C5-C6-O7-H25 74°; C2-C5-C8-C9 -145°; C5-C8-C9-F10 -56° | 0.93 |
| 3 | C1-C2-C5-C6 73°; C2-C5-C6-O7 84°; C5-C6-O7-H25 172°; C2-C5-C8-C9 -146°; C5-C8-C9-F10 63° | 1.29 |
| 4 | C1-C2-C5-C6 47°; C2-C5-C6-O7 168°; C5-C6-O7-H25 172°; C2-C5-C8-C9 67°; C5-C8-C9-F10 170° | 2.50 |
| 5 | C1-C2-C5-C6 -68°; C2-C5-C6-O7 145°; C5-C6-O7-H25 159°; C2-C5-C8-C9 -178°; C5-C8-C9-F10 52° | 2.52 |

CC(C)(C)[C@H](CO)CCCl:

| conformer | shape | energy above the lowest (kcal/mol) |
| --- | --- | --- |
| 1 | C1-C2-C5-C6 -63°; C2-C5-C6-O7 -81°; C5-C6-O7-H23 179°; C2-C5-C8-C9 179°; C5-C8-C9-Cl10 60° | 0.00 |
| 2 | C1-C2-C5-C6 179°; C2-C5-C6-O7 176°; C5-C6-O7-H23 -41°; C2-C5-C8-C9 -101°; C5-C8-C9-Cl10 -64° | 0.66 |
| 3 | C1-C2-C5-C6 -160°; C2-C5-C6-O7 -69°; C5-C6-O7-H23 -85°; C2-C5-C8-C9 -170°; C5-C8-C9-Cl10 -87° | 0.70 |
| 4 | C1-C2-C5-C6 173°; C2-C5-C6-O7 151°; C5-C6-O7-H23 179°; C2-C5-C8-C9 -180°; C5-C8-C9-Cl10 176° | 0.82 |
| 5 | C1-C2-C5-C6 52°; C2-C5-C6-O7 152°; C5-C6-O7-H23 98°; C2-C5-C8-C9 -177°; C5-C8-C9-Cl10 -86° | 1.51 |

CC(C)(C)[C@H](CO)Cc1ccc(F)cc1:

| conformer | shape | energy above the lowest (kcal/mol) |
| --- | --- | --- |
| 1 | C1-C2-C5-C6 81°; C2-C5-C6-O7 -66°; C5-C6-O7-H28 -175°; C2-C5-C8-C9 -167°; C5-C8-C9-C10 73° | 0.00 |
| 2 | C1-C2-C5-C6 -69°; C2-C5-C6-O7 163°; C5-C6-O7-H28 173°; C2-C5-C8-C9 -90°; C5-C8-C9-C10 -55° | 1.58 |
| 3 | C1-C2-C5-C6 75°; C2-C5-C6-O7 83°; C5-C6-O7-H28 175°; C2-C5-C8-C9 -162°; C5-C8-C9-C10 -114° | 1.73 |
| 4 | C1-C2-C5-C6 173°; C2-C5-C6-O7 171°; C5-C6-O7-H28 -170°; C2-C5-C8-C9 69°; C5-C8-C9-C10 -105° | 1.84 |

CC(C)(C)C[C@H](CO)Cc1ccccc1:

| conformer | shape | energy above the lowest (kcal/mol) |
| --- | --- | --- |
| 1 | C1-C2-C5-C6 -57°; C2-C5-C6-C7 -133°; C5-C6-C7-O8 -63°; C6-C7-O8-H30 -180°; C5-C6-C9-C10 -175° | 0.00 |
| 2 | C1-C2-C5-C6 -66°; C2-C5-C6-C7 -98°; C5-C6-C7-O8 -66°; C6-C7-O8-H30 -83°; C5-C6-C9-C10 176° | 0.26 |
| 3 | C1-C2-C5-C6 -64°; C2-C5-C6-C7 -103°; C5-C6-C7-O8 -68°; C6-C7-O8-H30 67°; C5-C6-C9-C10 -63° | 0.29 |
| 4 | C1-C2-C5-C6 66°; C2-C5-C6-C7 -136°; C5-C6-C7-O8 68°; C6-C7-O8-H30 -60°; C5-C6-C9-C10 -171° | 0.79 |
| 5 | C1-C2-C5-C6 -42°; C2-C5-C6-C7 -64°; C5-C6-C7-O8 -53°; C6-C7-O8-H30 -70°; C5-C6-C9-C10 -66° | 1.63 |

CC(C)[C@H](CO)CC=O:

| conformer | shape | energy above the lowest (kcal/mol) |
| --- | --- | --- |
| 1 | C1-C2-C4-C5 -162°; C2-C4-C5-O6 -175°; C4-C5-O6-H20 -45°; C2-C4-C7-C8 -150°; C4-C7-C8-O9 2°; hydrogen bond O6-H···O9 2.21 Å | 0.00 |
| 2 | C1-C2-C4-C5 -178°; C2-C4-C5-O6 -43°; C4-C5-O6-H20 -49°; C2-C4-C7-C8 61°; C4-C7-C8-O9 17°; hydrogen bond O6-H···O9 1.89 Å | 0.10 |
| 3 | C1-C2-C4-C5 -59°; C2-C4-C5-O6 -69°; C4-C5-O6-H20 -80°; C2-C4-C7-C8 171°; C4-C7-C8-O9 -93°; hydrogen bond O6-H···O9 2.18 Å | 0.82 |
| 4 | C1-C2-C4-C5 -158°; C2-C4-C5-O6 -177°; C4-C5-O6-H20 81°; C2-C4-C7-C8 79°; C4-C7-C8-O9 67°; hydrogen bond O6-H···O9 2.06 Å | 0.95 |
| 5 | C1-C2-C4-C5 -56°; C2-C4-C5-O6 -61°; C4-C5-O6-H20 -179°; C2-C4-C7-C8 -94°; C4-C7-C8-O9 -11° | 1.60 |

CC(C)[C@H](CO)CP(C)C:

| conformer | shape | energy above the lowest (kcal/mol) |
| --- | --- | --- |
| 1 | C1-C2-C4-C5 -169°; C2-C4-C5-O6 154°; C4-C5-O6-H21 72°; C2-C4-C7-P8 -176°; C4-C7-P8-C9 73° | 0.00 |
| 2 | C1-C2-C4-C5 -59°; C2-C4-C5-O6 -69°; C4-C5-O6-H21 -83°; C2-C4-C7-P8 164°; C4-C7-P8-C9 70° | 0.63 |
| 3 | C1-C2-C4-C5 49°; C2-C4-C5-O6 165°; C4-C5-O6-H21 177°; C2-C4-C7-P8 -68°; C4-C7-P8-C9 -73° | 1.72 |
| 4 | C1-C2-C4-C5 -49°; C2-C4-C5-O6 -60°; C4-C5-O6-H21 178°; C2-C4-C7-P8 -178°; C4-C7-P8-C9 163° | 1.81 |
| 5 | C1-C2-C4-C5 -157°; C2-C4-C5-O6 -69°; C4-C5-O6-H21 -167°; C2-C4-C7-P8 -160°; C4-C7-P8-C9 179° | 1.93 |